# Conformers (computed, gas phase, atoms numbered as in the SMILES, hydrogens last, from a machine-learned potential, ±0.004 eV)

## C1C[C@H]2COC[C@H]2C1

{"conformer": "1", "shape": "differs in other angles", "relative_energy_ev": 0.000}
{"conformer": "2", "shape": "differs in other angles", "relative_energy_ev": 0.017}
{"conformer": "3", "shape": "differs in other angles", "relative_energy_ev": 0.138}

## O=C(/C=C/S)OCBr

{"conformer": "1", "shape": "O1-C2-C3-C4 0°; C3-C4-S5-H11 0°; O1-C2-O6-C7 0°; C2-O6-C7-Br8 179°", "relative_energy_ev": 0.000}
{"conformer": "2", "shape": "O1-C2-C3-C4 0°; C3-C4-S5-H11 -180°; O1-C2-O6-C7 0°; C2-O6-C7-Br8 -180°", "relative_energy_ev": 0.011}
{"conformer": "3", "shape": "O1-C2-C3-C4 180°; C3-C4-S5-H11 0°; O1-C2-O6-C7 0°; C2-O6-C7-Br8 -180°", "relative_energy_ev": 0.016}
{"conformer": "4", "shape": "O1-C2-C3-C4 -180°; C3-C4-S5-H11 180°; O1-C2-O6-C7 0°; C2-O6-C7-Br8 180°", "relative_energy_ev": 0.029}

## CC(C)(C)c1ccc(CN)s1

{"conformer": "1", "shape": "C1-C2-C5-C6 4°; C7-C8-C9-N10 -103°; C8-C9-N10-H25 54°", "relative_energy_ev": 0.000}
{"conformer": "2", "shape": "C1-C2-C5-C6 -176°; C7-C8-C9-N10 -103°; C8-C9-N10-H25 -63°", "relative_energy_ev": 0.035}
{"conformer": "3", "shape": "C1-C2-C5-C6 -127°; C7-C8-C9-N10 -26°; C8-C9-N10-H25 -65°", "relative_energy_ev": 0.039}
{"conformer": "4", "shape": "C1-C2-C5-C6 -178°; C7-C8-C9-N10 -140°; C8-C9-N10-H25 -177°", "relative_energy_ev": 0.044}

## COc1ccnc(OCC(F)(F)F)n1

{"conformer": "1", "shape": "C1-O2-C3-C4 180°; N6-C7-O8-C9 0°; C7-O8-C9-C10 180°; O8-C9-C10-F11 -180°", "relative_energy_ev": 0.000}
{"conformer": "2", "shape": "C1-O2-C3-C4 179°; N6-C7-O8-C9 -5°; C7-O8-C9-C10 -98°; O8-C9-C10-F11 179°", "relative_energy_ev": 0.027}
{"conformer": "3", "shape": "C1-O2-C3-C4 -180°; N6-C7-O8-C9 180°; C7-O8-C9-C10 -179°; O8-C9-C10-F11 180°", "relative_energy_ev": 0.069}
{"conformer": "4", "shape": "C1-O2-C3-C4 -179°; N6-C7-O8-C9 177°; C7-O8-C9-C10 -95°; O8-C9-C10-F11 -61°", "relative_energy_ev": 0.078}
{"conformer": "5", "shape": "C1-O2-C3-C4 0°; N6-C7-O8-C9 -180°; C7-O8-C9-C10 180°; O8-C9-C10-F11 -180°", "relative_energy_ev": 0.189}

## CC#CCC(=O)/C=C/C(C)C

{"conformer": "1", "shape": "C3-C4-C5-O6 -115°; C4-C5-C7-C8 3°; C7-C8-C9-C10 119°", "relative_energy_ev": 0.000}
{"conformer": "2", "shape": "C3-C4-C5-O6 -130°; C4-C5-C7-C8 178°; C7-C8-C9-C10 -118°", "relative_energy_ev": 0.010}
{"conformer": "3", "shape": "C3-C4-C5-O6 131°; C4-C5-C7-C8 -177°; C7-C8-C9-C10 -121°", "relative_energy_ev": 0.013}
{"conformer": "4", "shape": "C3-C4-C5-O6 -136°; C4-C5-C7-C8 175°; C7-C8-C9-C10 -125°", "relative_energy_ev": 0.014}
{"conformer": "5", "shape": "C3-C4-C5-O6 129°; C4-C5-C7-C8 180°; C7-C8-C9-C10 -4°", "relative_energy_ev": 0.014}

## CC#CCC(=O)/C=C\C(C)C

{"conformer": "1", "shape": "C3-C4-C5-O6 127°; C4-C5-C7-C8 -165°; C7-C8-C9-C10 147°", "relative_energy_ev": 0.000}
{"conformer": "2", "shape": "C3-C4-C5-O6 -134°; C4-C5-C7-C8 -168°; C7-C8-C9-C10 -93°", "relative_energy_ev": 0.000}
{"conformer": "3", "shape": "C3-C4-C5-O6 -4°; C4-C5-C7-C8 -165°; C7-C8-C9-C10 -94°", "relative_energy_ev": 0.038}
{"conformer": "4", "shape": "C3-C4-C5-O6 -3°; C4-C5-C7-C8 -164°; C7-C8-C9-C10 -93°", "relative_energy_ev": 0.038}
{"conformer": "5", "shape": "C3-C4-C5-O6 -118°; C4-C5-C7-C8 10°; C7-C8-C9-C10 119°", "relative_energy_ev": 0.068}